Reaction enthalpies from bond strengths (calculated, isolated molecules, 298.15 K, bond dissociation enthalpies in kcal/mol, from a machine-learned potential, ±0.5 kcal/mol):

NC(=O)CC(=O)CC(N)=O + O (water) → NC(=O)CC(=O)CC(=O)O + N (ammonia): ΔH 3.4 kcal/mol
  broken: C-N in NC(=O)CC(=O)CC(N)=O 101.2, O-H in O (water) 118.6
  formed: C-O in NC(=O)CC(=O)CC(=O)O 109.2, N-H in N (ammonia) 107.2